# Reaction energies, computed (gas phase, 298.15 K, from a machine-learned potential, ±0.5 kcal/mol)

| reaction | type | ΔH (kcal/mol) | Gibbs energy of reaction (kcal/mol) |
| --- | --- | --- | --- |
| CC(C)C(N)=O + CN → CC(CN)C(N)=O + C | reverse of the exchange of groups with methane | -7.0 | -4.0 |
| CC(C(N)=O)C(N)Cl + Cl → CC(CN)C(N)=O + ClCl | reverse of the chlorination of a saturated carbon | 35.0 | 34.4 |
| NCC(CCl)C(N)=O + Cl → CC(CN)C(N)=O + ClCl | reverse of the chlorination of a saturated carbon | 28.8 | 28.3 |
| CCC(N)=O + CCN → CC(CN)C(N)=O + C | reverse of the exchange of groups with methane | -6.3 | -2.7 |
| CC + NCCC1CO1 → CC(CN)C1CO1 + C | reverse of the exchange of groups with methane | -4.4 | -3.7 |
| CC(C)C1CO1 + CN → CC(CN)C1CO1 + C | reverse of the exchange of groups with methane | -4.5 | -2.6 |
| CC(CN)C(O)CO → CC(CN)C1CO1 + O | reverse of the opening of the epoxide with water | 23.3 | 11.6 |
| CC(CN)C1(Cl)CO1 + Cl → CC(CN)C1CO1 + ClCl | reverse of the chlorination of a saturated carbon | 32.2 | 31.3 |